Deprotonation enthalpies (computed, isolated molecules, 298.15 K, machine-learned potential, ±1.9 kJ/mol)

CC#CCC(O)O

ion formed: atom, deprotonation enthalpy (kJ/mol)
CC#CCC([O-])O: O, 1513.7

CC(C)(C)CC=CCN

CC(C)(C)CC=CC[NH-]: N, 1643.6